Binding of pairs of molecules, calculated (gas phase, best geometry found, against the relaxed molecules far apart, ±0.1 kcal/mol)

pair: binding energy (kcal/mol)
C/C=C(/C)Br with acetone (CC(C)=O): 4.7
CC[C@@H]1C=C1Cl with acetonitrile (CC#N): 3.3
ClC1C=C1 with ethylene oxide (C1CO1): 4.9